## Bonds broken and formed (calculated, isolated molecules, 298.15 K, bond dissociation enthalpies in kJ/mol, ±2 kJ/mol)

CC1CCCC(C(N)=O)N1 + CCl (chloromethane) -> CC1CCCC(C)N1 + NC(=O)Cl
Broken: C-C in CC1CCCC(C(N)=O)N1 342.8, C-Cl in CCl (chloromethane) 349.7
Formed: C-C in CC1CCCC(C)N1 350.6, C-Cl in NC(=O)Cl 353.2
ΔH = 692.5 - 703.8 = -11.3 kJ/mol

O=C(O)C(=O)C1CO1 + N (ammonia) -> NC(=O)C1CO1 (carbamoyloxirane) + O=CO (formic acid)
Broken: C-C in O=C(O)C(=O)C1CO1 335.0, N-H in N (ammonia) 448.6
Formed: C-N in NC(=O)C1CO1 (carbamoyloxirane) 428.6, C-H in O=CO (formic acid) 411.6
ΔH = 783.6 - 840.2 = -56.6 kJ/mol